Conformers, computed (isolated molecules, atoms numbered as in the SMILES, hydrogens last, machine-learned potential, ±0.4 kJ/mol):

CC(C)c1cccc(S(C)(=O)=O)c1:

conformer,shape,relative energy (kJ/mol)
1,C1-C2-C4-C5 117°; C7-C8-S9-C10 91°,0.0
2,C1-C2-C4-C5 121°; C7-C8-S9-C10 -86°,0.0
3,C1-C2-C4-C5 -60°; C7-C8-S9-C10 -90°,0.6

CC(C)c1cccc([N+](=O)[O-])c1:

conformer,shape,relative energy (kJ/mol)
1,C1-C2-C4-C5 118°; C7-C8-N9-O10 1°,0.0
2,C1-C2-C4-C5 -62°; C7-C8-N9-O10 0°,0.5

CN(C)c1cccc(C2CC2)c1:

conformer,shape,relative energy (kJ/mol)
1,C1-N2-C4-C5 -161°; C7-C8-C9-C10 35°,0.0
2,C1-N2-C4-C5 17°; C7-C8-C9-C10 -146°,0.2
3,C1-N2-C4-C5 -18°; C7-C8-C9-C10 127°,3.9
4,C1-N2-C4-C5 -165°; C7-C8-C9-C10 119°,4.0
5,C1-N2-C4-C5 136°; C7-C8-C9-C10 125°,5.5

CN(C)c1cccc(Cc2ccccc2)c1:

conformer,shape,relative energy (kJ/mol)
1,C1-N2-C4-C5 -16°; C7-C8-C9-C10 155°; C8-C9-C10-C11 -77°,0.0
2,C1-N2-C4-C5 20°; C7-C8-C9-C10 124°; C8-C9-C10-C11 118°,0.2
3,C1-N2-C4-C5 18°; C7-C8-C9-C10 103°; C8-C9-C10-C11 -21°,1.1
4,C1-N2-C4-C5 162°; C7-C8-C9-C10 64°; C8-C9-C10-C11 60°,1.3
5,C1-N2-C4-C5 -15°; C7-C8-C9-C10 66°; C8-C9-C10-C11 64°,1.4

COC(=O)c1cccc(OC(C)=O)c1:

conformer,shape,relative energy (kJ/mol)
1,C1-O2-C3-O4 0°; O2-C3-C5-C6 -2°; C8-C9-O10-C11 62°; C9-O10-C11-C12 179°,0.0
2,C1-O2-C3-O4 0°; O2-C3-C5-C6 -178°; C8-C9-O10-C11 60°; C9-O10-C11-C12 179°,0.3
3,C1-O2-C3-O4 -1°; O2-C3-C5-C6 178°; C8-C9-O10-C11 123°; C9-O10-C11-C12 -179°,0.5
4,C1-O2-C3-O4 1°; O2-C3-C5-C6 -179°; C8-C9-O10-C11 -119°; C9-O10-C11-C12 -178°,0.5
5,C1-O2-C3-O4 0°; O2-C3-C5-C6 -2°; C8-C9-O10-C11 96°; C9-O10-C11-C12 179°,1.1

COc1cccc(Br)c1:

conformer,shape,relative energy (kJ/mol)
1,C1-O2-C3-C4 -180°,0.0
2,C1-O2-C3-C4 -1°,0.8